## Dissociation curves, computed (gas phase, molecules kept rigid in the shapes that they have in contact, zero with the same shapes far apart, machine-learned potential, ±0.1 kcal/mol)

### CC#CCBr and benzene (c1ccccc1), Br···C

distance (Å): interaction energy (kcal/mol)
3.59: -3.4
3.79: -4.3
3.99: -4.5
4.19: -4.3
4.39: -4.0
4.69: -3.5
4.99: -3.0
5.49: -2.3
5.99: -1.7
6.99: -0.8
7.99: -0.4
9.99: -0.1

### C#CCF and tetrahydrofuran (C1CCOC1), H···O

1.68: -1.5
1.88: -4.2
2.08: -4.8
2.28: -4.5
2.48: -3.9
2.78: -2.9
3.08: -2.1
3.58: -1.3
4.08: -0.8
5.08: -0.4
6.08: -0.2
8.08: -0.1

### CCC/N=N/C and acetonitrile (CC#N), N···C

3.11: -2.3
3.31: -4.2
3.51: -4.6
3.71: -4.3
3.91: -3.8
4.21: -3.0
4.51: -2.3
5.01: -1.4
5.51: -0.9
6.51: -0.4
7.51: -0.2
9.51: -0.1